# Calculated enthalpies of isomers (isolated molecules, 298.15 K)

## C7H11BrO (±0.018 eV)

isomer: enthalpy above the lowest of these (eV)
C=C[C@@H](C)OC/C=C\Br: 1.774
C=C(Br)CO/C=C/CC: 1.677
C=C[C@@H](O)C[C@H](Br)C=C: 1.301
O/C(=C\Br)CC1CCC1: 1.274
O=C[C@@H]1CCCC[C@H]1Br: 0.000

## C9H11NO2 (±0.01 eV)

C=C[C@@H]1C(=O)NC(=O)[C@@H]1C(=C)C: 0.076
C=C[C@@H]1C(=O)NC(=O)[C@H]1C(=C)C: 0.000

## C8H9BFNO2 (±0.02 eV)

O=[N+]([O-])c1ccc(CBCF)cc1: 6.656
O=[N+]([O-])c1ccc(BCCF)cc1: 6.512
OB(O)[C@@H]1N[C@H]1c1ccc(F)cc1: 1.278
N=C(CB(O)O)c1ccc(F)cc1: 0.304
OB(O)c1ccc2c(c1)N[C@@H](F)C2: 0.000

## C11H15ClN6O2 (±0.04 eV)

CC(C)[C@@H](NCc1onnc1Cl)NC(=O)c1c[nH]cn1: 0.402
N[C@@H]1CO[C@]2(C(=O)Nc3ccc(Cl)nn3)NCN[C@@H]2C1: 0.000

## C9H8N2O2S (±0.03 eV)

C#CCS(=O)(=O)c1ncc2c(n1)CC2: 3.742
C[S@@](=O)c1cc(-c2ccncc2)no1: 2.506
C#Cc1cc(C(=O)OC)nc(SC)n1: 1.730
O=S(=O)(c1cccnc1)c1ccc[nH]1: 0.893
CS(=O)(=O)c1ccnc2ncccc12: 0.463
CS(=O)(=O)c1ncc2ccccc2n1: 0.402
O=C(Nc1ccco1)Nc1cccs1: 0.369
NS(=O)(=O)c1nccc2ccccc12: 0.000

## C7H12OSi (±0.018 eV)

CO/C=C/C=C/C=C/[SiH3]: 1.846
OC/C=C/C=C/C=C/[SiH3]: 1.608
C=CC/C=C/C(=O)C[SiH3]: 1.162
C[Si](C)(C)/C=C/C=C=O: 0.000

## C14H15N (±0.011 eV)

CC#C[C@@H]1CCC=C[C@@H]1c1ccncc1: 0.032
CC#C[C@@H]1CCC=C[C@H]1c1ccncc1: 0.000

## C7H10ClF3O2 (±0.02 eV)

CC(=O)CCC[C@@H](Cl)OC(F)(F)F: 0.468
C[C@@H](CCCl)OC(=O)CC(F)(F)F: 0.000